## Conformers of NC(=O)c1ccc(CO)cc1CC(=O)[C@H]1CCC[C@@H]2CNN[C@@H]21 (computed, isolated molecules, atoms numbered as in the SMILES, hydrogens last, ±0.004 eV)

| conformer | shape | relative energy (eV) |
| --- | --- | --- |
| 1 | H24-N1-C2-O3 5°; N1-C2-C4-C5 147°; C6-C7-C8-O9 -142°; C7-C8-O9-H30 46°; C10-C11-C12-C13 -85°; hydrogen bond N1-H···O14 1.93 Å | 0.000 |
| 2 | H24-N1-C2-O3 -158°; N1-C2-C4-C5 39°; C6-C7-C8-O9 -41°; C7-C8-O9-H30 -58°; C10-C11-C12-C13 -119°; C13 on C15 axial; C20 on C19 equatorial; N22 on C23 axial | 0.009 |
| 3 | H24-N1-C2-O3 169°; N1-C2-C4-C5 142°; C6-C7-C8-O9 -40°; C7-C8-O9-H30 -55°; C10-C11-C12-C13 -82°; C13 on C15 equatorial; C20 on C19 axial; N22 on C23 equatorial; hydrogen bond N1-H···O14 1.90 Å | 0.122 |
| 4 | H24-N1-C2-O3 12°; N1-C2-C4-C5 -41°; C6-C7-C8-O9 -140°; C7-C8-O9-H30 59°; C10-C11-C12-C13 118°; C13 on C15 axial; C20 on C19 equatorial; N22 on C23 axial | 0.142 |
| 5 | H24-N1-C2-O3 -4°; N1-C2-C4-C5 -128°; C6-C7-C8-O9 -129°; C7-C8-O9-H30 55°; C10-C11-C12-C13 80° | 0.178 |